**Conformers (calculated, isolated molecules, atoms numbered as in the SMILES, hydrogens last, ±0.1 kcal/mol)**

CC[C@H]1C[C@H](COc2ccccc2)[C@@H]2CC[C@H]2[C@@H]1C(N)=O:

conformer: shape | relative energy (kcal/mol)
1: C1-C2-C3-C4 65°; C4-C5-C6-O7 172°; C5-C6-O7-C8 179°; C6-O7-C8-C9 180°; C17-C18-C19-N20 109°; C2 on C3 equatorial; C6 on C5 axial; C15 on C14 equatorial; C16 on C17 equatorial; C19 on C18 equatorial | 0.00
2: C1-C2-C3-C4 64°; C4-C5-C6-O7 65°; C5-C6-O7-C8 -178°; C6-O7-C8-C9 179°; C17-C18-C19-N20 116°; C2 on C3 equatorial; C6 on C5 axial; C15 on C14 equatorial; C16 on C17 equatorial; C19 on C18 equatorial | 0.11
3: C1-C2-C3-C4 171°; C4-C5-C6-O7 173°; C5-C6-O7-C8 178°; C6-O7-C8-C9 180°; C17-C18-C19-N20 104°; C2 on C3 equatorial; C6 on C5 axial; C15 on C14 equatorial; C16 on C17 equatorial; C19 on C18 equatorial | 0.99
4: C1-C2-C3-C4 62°; C4-C5-C6-O7 -53°; C5-C6-O7-C8 177°; C6-O7-C8-C9 -174°; C17-C18-C19-N20 -55°; C2 on C3 equatorial; C6 on C5 axial; C15 on C14 equatorial; C16 on C17 equatorial; C19 on C18 equatorial | 2.03

CC[C@H]1C[C@@H](CSc2ncsn2)c2cn[nH]c21:

1: C1-C2-C3-C4 -178°; C4-C5-C6-S7 171°; C5-C6-S7-C8 -84°; C6-S7-C8-N9 -22° | 0.00
2: C1-C2-C3-C4 -179°; C4-C5-C6-S7 -67°; C5-C6-S7-C8 -76°; C6-S7-C8-N9 177° | 0.04
3: C1-C2-C3-C4 64°; C4-C5-C6-S7 -61°; C5-C6-S7-C8 -77°; C6-S7-C8-N9 177° | 0.12
4: C1-C2-C3-C4 176°; C4-C5-C6-S7 -62°; C5-C6-S7-C8 -76°; C6-S7-C8-N9 177° | 0.22
5: C1-C2-C3-C4 -178°; C4-C5-C6-S7 55°; C5-C6-S7-C8 79°; C6-S7-C8-N9 44° | 0.34

CC[C@H]1C[C@@](Cl)(SCC2(NC(C)=O)CCC2)CCN1:

1: C1-C2-C3-C4 173°; C4-C5-S7-C8 -61°; C5-S7-C8-C9 128°; S7-C8-C9-N10 -65°; C8-C9-N10-C11 -66°; C2 on C3 equatorial; Cl6 on C5 axial; S7 on C5 equatorial | 0.00
2: C1-C2-C3-C4 173°; C4-C5-S7-C8 -60°; C5-S7-C8-C9 -130°; S7-C8-C9-N10 -173°; C8-C9-N10-C11 -68°; C2 on C3 equatorial; Cl6 on C5 axial; S7 on C5 equatorial | 2.66
3: C1-C2-C3-C4 62°; C4-C5-S7-C8 63°; C5-S7-C8-C9 -177°; S7-C8-C9-N10 60°; C8-C9-N10-C11 179°; C2 on C3 equatorial; Cl6 on C5 axial; S7 on C5 equatorial | 3.20
4: C1-C2-C3-C4 62°; C4-C5-S7-C8 -172°; C5-S7-C8-C9 -127°; S7-C8-C9-N10 -176°; C8-C9-N10-C11 74°; C2 on C3 equatorial; Cl6 on C5 axial; S7 on C5 equatorial | 3.98
5: C1-C2-C3-C4 171°; C4-C5-S7-C8 -57°; C5-S7-C8-C9 -152°; S7-C8-C9-N10 -54°; C8-C9-N10-C11 -65°; C2 on C3 equatorial; Cl6 on C5 axial; S7 on C5 equatorial | 4.97

CC[C@H]1C[C@H](Cl)C[C@@H](Cc2cccc(C)c2)C[C@H]1C(F)(F)F:

1: C1-C2-C3-C4 169°; C7-C8-C9-C10 -171°; C8-C9-C10-C11 -109°; C17-C18-C19-F20 74° | 0.00
2: C1-C2-C3-C4 55°; C7-C8-C9-C10 -170°; C8-C9-C10-C11 -107°; C17-C18-C19-F20 -66° | 0.00
3: C1-C2-C3-C4 55°; C7-C8-C9-C10 -60°; C8-C9-C10-C11 110°; C17-C18-C19-F20 176° | 0.06
4: C1-C2-C3-C4 55°; C7-C8-C9-C10 64°; C8-C9-C10-C11 -93°; C17-C18-C19-F20 -66° | 0.24
5: C1-C2-C3-C4 70°; C7-C8-C9-C10 -62°; C8-C9-C10-C11 -67°; C17-C18-C19-F20 -44° | 0.39

CC[C@H]1C[C@H](Cl)C[C@@H](Cc2cccc(C)c2)C[C@@H]1C(F)(F)F:

1: C1-C2-C3-C4 58°; C7-C8-C9-C10 63°; C8-C9-C10-C11 -87°; C17-C18-C19-F20 -59° | 0.00
2: C1-C2-C3-C4 58°; C7-C8-C9-C10 -169°; C8-C9-C10-C11 -110°; C17-C18-C19-F20 63° | 0.88
3: C1-C2-C3-C4 57°; C7-C8-C9-C10 -170°; C8-C9-C10-C11 -108°; C17-C18-C19-F20 -177° | 0.89
4: C1-C2-C3-C4 58°; C7-C8-C9-C10 -57°; C8-C9-C10-C11 114°; C17-C18-C19-F20 62° | 1.18
5: C1-C2-C3-C4 58°; C7-C8-C9-C10 -59°; C8-C9-C10-C11 -65°; C17-C18-C19-F20 -57° | 1.32

CC[C@H]1C[C@H](Cl)C[C@]2(C(=O)OC)OCOC[C@H]12:

1: C1-C2-C3-C4 68°; C7-C8-C9-O10 -3°; C8-C9-O11-C12 178°; C2 on C3 axial; Cl6 on C5 equatorial; C9 on C8 axial; O13 on C8 equatorial; C16 on C17 axial; C7 on C8 axial; C9 on C8 equatorial; C3 on C17 equatorial | 0.00
2: C1-C2-C3-C4 171°; C7-C8-C9-O10 168°; C8-C9-O11-C12 -177°; C2 on C3 axial; Cl6 on C5 equatorial; C9 on C8 axial; O13 on C8 equatorial; C16 on C17 axial; C7 on C8 axial; C9 on C8 equatorial; C3 on C17 equatorial | 0.67
3: C1-C2-C3-C4 56°; C7-C8-C9-O10 -112°; C8-C9-O11-C12 -177° | 1.01
4: C1-C2-C3-C4 -70°; C7-C8-C9-O10 85°; C8-C9-O11-C12 175° | 1.06
5: C1-C2-C3-C4 67°; C7-C8-C9-O10 162°; C8-C9-O11-C12 -176°; C2 on C3 axial; Cl6 on C5 equatorial; C9 on C8 axial; O13 on C8 equatorial; C16 on C17 axial; C7 on C8 axial; C9 on C8 equatorial; C3 on C17 equatorial | 1.23